# Enthalpies of isomers of C6H9ClO2S, computed (isolated molecules, 298.15 K, from a machine-learned potential, ±0.2 kcal/mol)

| isomer | enthalpy above the lowest of these (kcal/mol) |
| --- | --- |
| C[S@](=O)[C@H](C=O)/C=C/CCl | 0.0 |
| C[S@](=O)[C@@H](C=O)/C=C\CCl | 0.1 |
| C[S@](=O)[C@@H](C=O)/C=C/CCl | 0.4 |
| C[S@](=O)[C@H](C=O)/C=C\CCl | 1.0 |